# Calculated enthalpies of isomers (gas phase, 298.15 K, from a machine-learned potential, ±0.012 eV)

## C20H28OS

| isomer | enthalpy above the lowest of these (eV) |
| --- | --- |
| CC(C)[C@@H]1C[C@@H]2CCS[C@@]21OC[C@H]1CCCc2ccccc21 | 0.000 |
| CC(C)[C@@H]1C[C@@H]2CCS[C@@]21OC[C@@H]1CCCc2ccccc21 | 0.009 |
| CC(C)[C@@H]1C[C@@H]2CCS[C@]21OC[C@H]1CCCc2ccccc21 | 0.845 |
| CC(C)[C@@H]1C[C@@H]2CCS[C@]21OC[C@@H]1CCCc2ccccc21 | 0.904 |

## C7H10N4O2

| isomer | enthalpy above the lowest of these (eV) |
| --- | --- |
| CC(=O)Nc1[nH]ncc1C/C=N\O | 0.000 |
| CC(=O)Nc1[nH]ncc1C/C=N/O | 0.032 |